Computed acidities of CS(=O)(=O)c1ccc2ccc(C(N)=O)nc2c1 (gas phase, 298.15 K, ±3 kJ/mol):

ion formed: atom | deprotonation enthalpy (kJ/mol)
CS(=O)(=O)c1ccc2ccc(C([NH-])=O)nc2c1: N | 1477
[CH2-]S(=O)(=O)c1ccc2ccc(C(N)=O)nc2c1: C | 1487